**Computed bonds broken and formed (isolated molecules, 298.15 K, bond dissociation enthalpies in kcal/mol, ±0.5 kcal/mol)**

NNc1csc(Cl)c1 + S -> Sc1csc(Cl)c1 + NN: ΔH 4.9 kcal/mol
  broken: C-N in NNc1csc(Cl)c1 85.3, S-H in S 90.9
  formed: C-S in Sc1csc(Cl)c1 89.1, N-H in NN 82.2